Computed bonds broken and formed (isolated molecules, 298.15 K, bond dissociation enthalpies in kJ/mol, ±2 kJ/mol)

COCN(C)C(=O)COC(C)=O + methane (C) -> ethane (CC) + CC(=O)OCC(=O)N(C)CO; broken C-O in COCN(C)C(=O)COC(C)=O 354.2, C-H in methane (C) 438.0; formed C-C in ethane (CC) 376.5, O-H in CC(=O)OCC(=O)N(C)CO 451.2; ΔH 792.2 - 827.7 = -35.5 kJ/mol